Calculated bond strengths of CC(=O)C1(C)c2nc3nnsc3nc2CC1NO (isolated molecules, 298.15 K, ±3 kJ/mol)

bond  radicals formed                          bond dissociation enthalpy (kJ/mol)
C-C   [CH3] + CC1([C]=O)c2nc3nnsc3nc2CC1NO     362.0
C-C   C[C]=O + C[C]1c2nc3nnsc3nc2CC1NO         281.6
C-C   CC(=O)[C]1c2nc3nnsc3nc2CC1NO + [CH3]     299.6
C-N   CC(=O)C1(C)[CH]Cc2nc3snnc3nc21 + [NH]O   296.1
N-O   CC(=O)C1(C)c2nc3nnsc3nc2CC1[NH] + [OH]   269.4
C-H   [CH2]C(=O)C1(C)c2nc3nnsc3nc2CC1NO + [H]  402.0
C-H   [CH2]C1(C(C)=O)c2nc3nnsc3nc2CC1NO + [H]  425.2
C-H   CC(=O)C1(C)c2nc3nnsc3nc2[CH]C1NO + [H]   365.1
C-H   CC(=O)C1(C)[C](NO)Cc2nc3snnc3nc21 + [H]  384.5
N-H   CC(=O)C1(C)c2nc3nnsc3nc2CC1[N]O + [H]    345.3
O-H   CC(=O)C1(C)c2nc3nnsc3nc2CC1N[O] + [H]    317.4